Calculated conformers (isolated molecules, atoms numbered as in the SMILES, hydrogens last, ±0.1 kcal/mol)

CCCOC[S@](C)=O

conformer: shape | energy above the lowest (kcal/mol)
1: C1-C2-C3-O4 64°; C2-C3-O4-C5 -179°; C3-O4-C5-S6 85°; O4-C5-S6-C7 51° | 0.00
2: C1-C2-C3-O4 61°; C2-C3-O4-C5 178°; C3-O4-C5-S6 -84°; O4-C5-S6-C7 -67° | 0.60

CC(C)(C)c1c(CCO)c(F)cc(Cl)c1/N=C(/F)c1nnsn1

1: C1-C2-C5-C6 -123°; C5-C6-C7-C8 -89°; C6-C7-C8-O9 60°; C7-C8-O9-H37 -62°; C13-C15-N16-C17 -76° | 0.00
2: C1-C2-C5-C6 175°; C5-C6-C7-C8 -105°; C6-C7-C8-O9 174°; C7-C8-O9-H37 175°; C13-C15-N16-C17 -74° | 1.12
3: C1-C2-C5-C6 65°; C5-C6-C7-C8 105°; C6-C7-C8-O9 -179°; C7-C8-O9-H37 68°; C13-C15-N16-C17 75° | 1.12
4: C1-C2-C5-C6 -3°; C5-C6-C7-C8 -98°; C6-C7-C8-O9 60°; C7-C8-O9-H37 -68°; C13-C15-N16-C17 66° | 1.41
5: C1-C2-C5-C6 -6°; C5-C6-C7-C8 -85°; C6-C7-C8-O9 177°; C7-C8-O9-H37 175°; C13-C15-N16-C17 -68° | 1.86

CC(C)(C)c1c(CCO)c(F)cc(Cl)c1/N=C(\F)c1nnsn1

1: C1-C2-C5-C6 -65°; C5-C6-C7-C8 -104°; C6-C7-C8-O9 177°; C7-C8-O9-H37 68°; C13-C15-N16-C17 -74° | 0.00
2: C1-C2-C5-C6 -179°; C5-C6-C7-C8 -105°; C6-C7-C8-O9 176°; C7-C8-O9-H37 70°; C13-C15-N16-C17 71° | 0.31
3: C1-C2-C5-C6 -6°; C5-C6-C7-C8 -95°; C6-C7-C8-O9 66°; C7-C8-O9-H37 -172°; C13-C15-N16-C17 -68° | 0.41
4: C1-C2-C5-C6 -111°; C5-C6-C7-C8 91°; C6-C7-C8-O9 -176°; C7-C8-O9-H37 -174°; C13-C15-N16-C17 -68° | 0.65
5: C1-C2-C5-C6 -179°; C5-C6-C7-C8 -104°; C6-C7-C8-O9 175°; C7-C8-O9-H37 175°; C13-C15-N16-C17 71° | 0.82